# Electron affinities of radicals (calculated, gas phase, 298.15 K, ±0.02 eV)

radical	anion	electron affinity (eV)
[C]#CCC(O)CNC(C)=O	[C-]#CCC(O)CNC(C)=O	3.429
C#CCC([O])CNC(C)=O	C#CCC([O-])CNC(C)=O	2.792
C#CCC(O)C[N]C(C)=O	C#CCC(O)C[N-]C(C)=O	3.168
C#CCC(O)CNC([CH2])=O	C#CCC(O)CNC([CH2-])=O	2.024